Computed proton affinities (isolated molecules, 298.15 K, from a machine-learned potential, ±0.5 kcal/mol)

OB(O)PCF

ion formed     atom  proton affinity (kcal/mol)
OB(O)[PH2+]CF  P     203.2
OB([OH2+])PCF  O     184.0

CN(CF)C(=O)CC=O

ion formed           atom  proton affinity (kcal/mol)
CN(CF)C(=[OH+])CC=O  O     212.8

C=CC(=O)CC(=O)SC

ion formed            atom  proton affinity (kcal/mol)
C=CC(=O)CC(=[OH+])SC  O     211.4
C=CC(=[OH+])CC(=O)SC  O     211.2

COC1CCCCC1N

ion formed        atom  proton affinity (kcal/mol)
COC1CCCCC1[NH3+]  N     228.0

COCC(C)SC

ion formed     atom  proton affinity (kcal/mol)
COCC(C)[SH+]C  S     208.8
C[OH+]CC(C)SC  O     204.0

CC(=O)CC1CCO1

ion formed         atom  proton affinity (kcal/mol)
CC(=O)CC1CC[OH+]1  O     212.5
CC(=[OH+])CC1CCO1  O     211.2

NCCC=CC=O

ion formed      atom  proton affinity (kcal/mol)
[NH3+]CCC=CC=O  N     226.0